Enthalpies of isomers (calculated, gas phase, 298.15 K):

**C12H11F (±0.02 eV)**

isomer: ΔH relative to the lowest isomer listed (eV)
F/C=C/C=C/C=C/c1ccccc1: 0.000
C=C/C=C/C(=C)c1ccc(F)cc1: 0.067
CC#C/C=C/c1cccc(CF)c1: 0.667
C=CCC#CCc1ccc(F)cc1: 0.931

**C12H21BrN2O2 (±0.012 eV)**

CC(C)[C@@H]1C[C@H]2[C@@H]1C[C@@H](N(C)C)[C@]2(Br)[N+](=O)[O-]: 0.000
CC(C)[C@@H]1C[C@H]2[C@@H]1C[C@@H](N(C)C)[C@@]2(Br)[N+](=O)[O-]: 0.119
CC(C)[C@@H]1C[C@@H]2[C@@H]1C[C@@H](N(C)C)[C@]2(Br)[N+](=O)[O-]: 0.923
CC(C)[C@@H]1C[C@@H]2[C@@H]1C[C@H](N(C)C)[C@]2(Br)[N+](=O)[O-]: 0.978